Electron affinities of radicals (computed, gas phase, 298.15 K, ±0.6 kcal/mol)

| radical | anion | electron affinity (kcal/mol) |
| --- | --- | --- |
| [CH2]S(=O)CB(C)C | [CH2-]S(=O)CB(C)C | 41.1 |
| [NH]c1ccc2cccc(Cc3ccccc3)c2c1 | [NH-]c1ccc2cccc(Cc3ccccc3)c2c1 | 44.5 |
| CC(=O)[CH]CC(=O)OC(C)CCc1ccccc1 | CC(=O)[CH-]CC(=O)OC(C)CCc1ccccc1 | 45.5 |
| Cc1ccc(CS[CH]C(=O)O)cc1 | Cc1ccc(CS[CH-]C(=O)O)cc1 | 47.6 |
| CC(=O)C[CH]C(=O)OC(C)CCc1ccccc1 | CC(=O)C[CH-]C(=O)OC(C)CCc1ccccc1 | 50.9 |
| [CH2]C(=O)CCC(=O)OC(C)CCc1ccccc1 | [CH2-]C(=O)CCC(=O)OC(C)CCc1ccccc1 | 55.9 |
| CB(C)[CH]S(C)=O | CB(C)[CH-]S(C)=O | 60.5 |
| N#Cc1cnc([NH])nc1 | N#Cc1cnc([NH-])nc1 | 76.6 |
| Cc1ccc(CSCC([O])=O)cc1 | Cc1ccc(CSCC(=O)[O-])cc1 | 83.4 |